Calculated positions (Å) and forces (eV/Å, ±0.009), one bond to hydrogen stretched or pressed. Atoms in the order of the SMILES, hydrogens last

molecule,bond,relaxed length (Å),length (Å),"force on H, away from its neighbour (eV/Å)",energy above the relaxed shape (eV)
C#C/C=C/[C@H](C=O)CN,C8–H16,1.090,1.003,3.674,0.146

C#C/C=C/[C@H](C=O)CN

18
positions, forces
C -3.019 -2.705 1.172 0.007 0.008 -0.006
C -2.365 -1.695 1.069 -0.003 0.002 0.000
C -1.609 -0.492 0.964 0.021 0.002 -0.014
C -0.526 -0.374 0.184 0.001 0.002 0.010
C 0.265 0.893 0.057 -0.009 0.032 -0.077
C -0.114 1.601 -1.231 0.011 -0.003 0.020
O 0.678 1.993 -2.052 -0.011 -0.003 0.003
C 1.772 0.661 0.142 -0.705 1.512 -3.037
N 2.209 -0.243 -0.917 0.008 0.018 -0.071
H -3.585 -3.599 1.253 -0.015 -0.013 0.007
H -1.944 0.348 1.562 0.000 -0.003 -0.001
H -0.183 -1.214 -0.407 -0.004 0.003 0.004
H -0.045 1.576 0.857 -0.003 0.002 0.009
H -1.199 1.751 -1.375 -0.014 0.004 -0.008
H 2.274 1.634 0.119 -0.023 0.032 -0.071
H 1.974 0.235 1.027 0.738 -1.577 3.235
H 2.270 0.266 -1.788 0.002 -0.018 -0.002
H 3.131 -0.602 -0.713 -0.001 -0.001 0.000